**Bonds broken and formed, calculated (gas phase, 298.15 K, bond dissociation enthalpies in kcal/mol, machine-learned potential, ±0.5 kcal/mol)**

CC(CCl)C(C)(C)C + [H][H] → C + CC(C)(C)CCCl
Broken: C-C in CC(CCl)C(C)(C)C 85.9, H-H in [H][H] 104.1
Formed: C-H in C 104.7, C-H in CC(C)(C)CCCl 98.4
ΔH = 190.0 - 203.1 = -13.1 kcal/mol

CC(CCl)C(F)(F)F + N → CN + FC(F)(F)CCCl
Broken: C-C in CC(CCl)C(F)(F)F 92.4, N-H in N 107.2
Formed: C-N in CN 84.2, C-H in FC(F)(F)CCCl 102.7
ΔH = 199.6 - 186.9 = 12.7 kcal/mol

CC(CCl)S(C)(=O)=O + OO → OCCl + CC(O)S(C)(=O)=O
Broken: C-C in CC(CCl)S(C)(=O)=O 87.3, O-O in OO 50.1
Formed: C-O in OCCl 94.6, C-O in CC(O)S(C)(=O)=O 97.1
ΔH = 137.4 - 191.7 = -54.3 kcal/mol

CC(CF)C(F)(F)F + ClCl → FCCl + CC(Cl)C(F)(F)F
Broken: C-C in CC(CF)C(F)(F)F 91.0, Cl-Cl in ClCl 57.8
Formed: C-Cl in FCCl 84.9, C-Cl in CC(Cl)C(F)(F)F 81.9
ΔH = 148.8 - 166.8 = -18.0 kcal/mol